Geometry of C[P@](CC(F)(F)F)n1nnnc1[N+](=O)[O-], C4H5F3N5O2P, calculated (gas phase, Å, at the energy minimum):

20
C4H5F3N5O2P
C 0.039 -1.173 1.905
P -0.296 0.294 0.876
C -1.815 -0.315 0.028
C -2.471 0.744 -0.819
F -2.910 1.765 -0.074
F -3.520 0.252 -1.480
F -1.624 1.249 -1.724
N 0.854 -0.072 -0.441
N 0.615 -0.925 -1.465
N 1.636 -0.884 -2.254
N 2.575 -0.018 -1.799
C 2.061 0.455 -0.699
N 2.728 1.366 0.204
O 2.426 1.242 1.388
O 3.520 2.152 -0.269
H -0.687 -1.187 2.717
H -0.029 -2.100 1.337
H 1.032 -1.071 2.336
H -2.518 -0.584 0.817
H -1.615 -1.190 -0.586

Rotational constants (GHz): 0.892, 0.362, 0.334